Enthalpies of homolysis of Cc1ccncc1C (computed, gas phase, 298.15 K, from a machine-learned potential, ±0.5 kcal/mol)

bond: radicals formed, enthalpy of homolysis (kcal/mol)
C-C: [CH3] + Cc1[c]ccnc1, 103.4
C-C: Cc1[c]cncc1 + [CH3], 104.1
C-H: [CH2]c1ccncc1C + [H], 90.7
C-H: Cc1[c]cncc1C + [H], 112.9
C-H: Cc1c[c]ncc1C + [H], 107.4
C-H: Cc1[c]nccc1C + [H], 107.1
C-H: [CH2]c1cnccc1C + [H], 89.9